# Enthalpies of homolysis (calculated, gas phase, 298.15 K, ±2 kJ/mol)

## O=C(OCCCO)OCOC(F)(F)F

bond: radicals formed | enthalpy of homolysis (kJ/mol)
C-O: O=[C]OCOC(F)(F)F + [O]CCCO | 431
C-O: [O]C(=O)OCOC(F)(F)F + [CH2]CCO | 387
C-C: [CH2]OC(=O)OCOC(F)(F)F + [CH2]CO | 382
C-C: [CH2]COC(=O)OCOC(F)(F)F + [CH2]O | 368
C-O: [CH2]CCOC(=O)OCOC(F)(F)F + [OH] | 396
C-O: O=[C]OCCCO + [O]COC(F)(F)F | 408
C-O: [O]C(=O)OCCCO + [CH2]OC(F)(F)F | 375
C-O: [CH2]OC(=O)OCCCO + [O]C(F)(F)F | 406
C-O: [O]COC(=O)OCCCO + F[C](F)F | 420
C-F: O=C(OCCCO)OCO[C](F)F + [F] | 534
C-H: O=C(O[CH]CCO)OCOC(F)(F)F + [H] | 415
C-H: O=C(OC[CH]CO)OCOC(F)(F)F + [H] | 422
C-H: O=C(OCC[CH]O)OCOC(F)(F)F + [H] | 394
O-H: [O]CCCOC(=O)OCOC(F)(F)F + [H] | 441
C-H: O=C(O[CH]OC(F)(F)F)OCCCO + [H] | 429

## Cc1ccc(-c2ccccc2)[nH]1

C-C: [CH3] + [c]1ccc(-c2ccccc2)[nH]1 | 465
C-C: Cc1cc[c][nH]1 + [c]1ccccc1 | 529
C-H: [CH2]c1ccc(-c2ccccc2)[nH]1 + [H] | 358
C-H: Cc1[c]cc(-c2ccccc2)[nH]1 + [H] | 499
C-H: Cc1c[c]c(-c2ccccc2)[nH]1 + [H] | 498
C-H: Cc1ccc(-c2[c]cccc2)[nH]1 + [H] | 466
C-H: Cc1ccc(-c2c[c]ccc2)[nH]1 + [H] | 471
C-H: Cc1ccc(-c2cc[c]cc2)[nH]1 + [H] | 473
N-H: CC1=CC=C(c2ccccc2)[N]1 + [H] | 356

## NPCc1cccs1

N-P: [NH2] + [PH]Cc1cccs1 | 343
C-P: N[PH] + [CH2]c1cccs1 | 234
C-C: [CH2]PN + [c]1cccs1 | 438
N-H: [NH]PCc1cccs1 + [H] | 398
P-H: N[P]Cc1cccs1 + [H] | 321
C-H: NP[CH]c1cccs1 + [H] | 359
C-H: NPCc1[c]ccs1 + [H] | 484
C-H: NPCc1c[c]cs1 + [H] | 482
C-H: NPCc1cc[c]s1 + [H] | 492

## CC(=O)Nc1cscc1C=O

C-C: [CH3] + O=[C]Nc1cscc1C=O | 376
C-N: C[C]=O + [NH]c1cscc1C=O | 365
C-N: CC([NH])=O + O=Cc1[c]csc1 | 495
C-C: CC(=O)Nc1[c]csc1 + [CH]=O | 447
C-H: [CH2]C(=O)Nc1cscc1C=O + [H] | 409
N-H: CC(=O)[N]c1cscc1C=O + [H] | 425
C-H: CC(=O)Nc1[c]scc1C=O + [H] | 496
C-H: CC(=O)Nc1cs[c]c1C=O + [H] | 495
C-H: CC(=O)Nc1cscc1[C]=O + [H] | 386

## C[Si](C)(C)C(=O)CCC(=O)[Si](C)(C)C

C-Si: [CH3] + C[Si](C)C(=O)CCC(=O)[Si](C)(C)C | 376
C-Si: C[Si](C)C + C[Si](C)(C)C(=O)CC[C]=O | 327
C-C: C[Si](C)(C)[C]=O + [CH2]CC(=O)[Si](C)(C)C | 322
C-C: [CH2]C(=O)[Si](C)(C)C + [CH2]C(=O)[Si](C)(C)C | 327
C-H: [CH2][Si](C)(C)C(=O)CCC(=O)[Si](C)(C)C + [H] | 421
C-H: C[Si](C)(C)C(=O)[CH]CC(=O)[Si](C)(C)C + [H] | 377

## COc1ccc(NC(=O)N[Si](C)(C)C)cc1

C-O: [CH3] + C[Si](C)(C)NC(=O)Nc1ccc([O])cc1 | 256
C-O: C[O] + C[Si](C)(C)NC(=O)Nc1cc[c]cc1 | 427
C-N: COc1cc[c]cc1 + C[Si](C)(C)NC([NH])=O | 446
C-N: COc1ccc([NH])cc1 + C[Si](C)(C)N[C]=O | 334
C-N: COc1ccc(N[C]=O)cc1 + C[Si](C)(C)[NH] | 438
N-Si: COc1ccc(NC([NH])=O)cc1 + C[Si](C)C | 474
C-Si: COc1ccc(NC(=O)N[Si](C)C)cc1 + [CH3] | 395
C-H: [CH2]Oc1ccc(NC(=O)N[Si](C)(C)C)cc1 + [H] | 409
C-H: COc1[c]cc(NC(=O)N[Si](C)(C)C)cc1 + [H] | 480
C-H: COc1c[c]c(NC(=O)N[Si](C)(C)C)cc1 + [H] | 468
N-H: COc1ccc([N]C(=O)N[Si](C)(C)C)cc1 + [H] | 375
N-H: COc1ccc(NC(=O)[N][Si](C)(C)C)cc1 + [H] | 456
C-H: [CH2][Si](C)(C)NC(=O)Nc1ccc(OC)cc1 + [H] | 425

## OCC=CC[SiH3]

C-O: [OH] + [CH2]C=CC[SiH3] | 329
C-C: [CH2]O + [CH]=CC[SiH3] | 410
C-C: [CH]=CCO + [CH2][SiH3] | 416
C-Si: [CH2]C=CCO + [SiH3] | 303
O-H: [O]CC=CC[SiH3] + [H] | 442
C-H: O[CH]C=CC[SiH3] + [H] | 335
C-H: OC[C]=CC[SiH3] + [H] | 460
C-H: OCC=[C]C[SiH3] + [H] | 449
C-H: OCC=C[CH][SiH3] + [H] | 361
Si-H: OCC=CC[SiH2] + [H] | 386

## CCC=Cc1cccc(CCl)c1

C-C: [CH3] + [CH2]C=Cc1cccc(CCl)c1 | 296
C-C: [CH2]C + [CH]=Cc1cccc(CCl)c1 | 425
C-C: [CH]=CCC + ClCc1c[c]ccc1 | 490
C-C: CCC=Cc1c[c]ccc1 + [CH2]Cl | 421
C-Cl: [CH2]c1cccc(C=CCC)c1 + [Cl] | 300
C-H: [CH2]CC=Cc1cccc(CCl)c1 + [H] | 425
C-H: C[CH]C=Cc1cccc(CCl)c1 + [H] | 338
C-H: CC[C]=Cc1cccc(CCl)c1 + [H] | 452
C-H: CCC=[C]c1cccc(CCl)c1 + [H] | 435
C-H: CCC=Cc1[c]ccc(CCl)c1 + [H] | 470
C-H: CCC=Cc1c[c]cc(CCl)c1 + [H] | 472
C-H: CCC=Cc1cc[c]c(CCl)c1 + [H] | 475
C-H: CCC=Cc1cccc([CH]Cl)c1 + [H] | 361
C-H: CCC=Cc1[c]c(CCl)ccc1 + [H] | 470